Conformers (calculated, gas phase, atoms numbered as in the SMILES, hydrogens last, from a machine-learned potential, ±0.4 kJ/mol):

CC(=O)[C@@H]1CCN[C@@H]2CCCCN[C@@]21C(C)(C)C

conformer,shape,energy above the lowest (kJ/mol)
1,C1-C2-C4-C5 -95°; N13-C14-C15-C16 67°; C2 on C4 equatorial; C9 on C8 equatorial; N13 on C14 axial; C15 on C14 equatorial; hydrogen bond N13-H···O3 2.10 Å,0.00
2,C1-C2-C4-C5 72°; N13-C14-C15-C16 75°; C2 on C4 equatorial; C9 on C8 equatorial; N13 on C14 axial; C15 on C14 equatorial,8.52
3,C1-C2-C4-C5 -86°; N13-C14-C15-C16 -71°,10.18
4,C1-C2-C4-C5 -139°; N13-C14-C15-C16 -161°; C2 on C4 axial; C9 on C8 axial; N13 on C14 equatorial; C15 on C14 axial,16.15

CC(=O)[C@@H]1CCN[C@@H]2CCCCN[C@]21C(C)(C)C

conformer,shape,energy above the lowest (kJ/mol)
1,C1-C2-C4-C5 18°; N13-C14-C15-C16 -71°; C2 on C4 equatorial; C9 on C8 equatorial; N13 on C14 equatorial; C15 on C14 axial; hydrogen bond N13-H···O3 2.22 Å,0.00
2,C1-C2-C4-C5 3°; N13-C14-C15-C16 77°; C2 on C4 equatorial; C9 on C8 equatorial; N13 on C14 equatorial; C15 on C14 axial; hydrogen bond N13-H···O3 2.09 Å,4.13
3,C1-C2-C4-C5 -2°; N13-C14-C15-C16 -27°; C2 on C4 equatorial; C9 on C8 equatorial; N13 on C14 equatorial; C15 on C14 axial; hydrogen bond N13-H···O3 2.03 Å,5.93
4,C1-C2-C4-C5 -161°; N13-C14-C15-C16 -159°; C2 on C4 equatorial; C9 on C8 equatorial; N13 on C14 equatorial; C15 on C14 axial,11.88